Computed proton affinities (gas phase, 298.15 K, machine-learned potential, ±0.5 kcal/mol)

COP(=O)(OC)C(C)CCF:

ion formed: atom | proton affinity (kcal/mol)
COP(=[OH+])(OC)C(C)CCF: O | 220.4
COP(=O)([OH+]C)C(C)CCF: O | 195.3

COP(=O)(OC)OC(C)CC[N+](=O)[O-]:

COP(=[OH+])(OC)OC(C)CC[N+](=O)[O-]: O | 220.2
COP(=O)(OC(C)CC[N+](=O)[O-])[OH+]C: O | 197.5
COP(=O)(OC)[OH+]C(C)CC[N+](=O)[O-]: O | 196.3

CSC(C)CCBr:

C[SH+]C(C)CCBr: S | 204.3

CSC(C)CCC#N:

C[SH+]C(C)CCC#N: S | 202.9

CSC(C)CCC(C)=O:

C[SH+]C(C)CCC(C)=O: S | 212.7
CSC(C)CCC(C)=[OH+]: O | 212.6

CSC(C)CCC(F)(F)F:

C[SH+]C(C)CCC(F)(F)F: S | 201.6

CSC(C)CCC(N)=O:

CSC(C)CCC(N)=[OH+]: O | 221.2
C[SH+]C(C)CCC(N)=O: S | 212.8

CSC(C)CCC1CC1:

C[SH+]C(C)CCC1CC1: S | 209.1